**Geometry and vibrations (computed, gas phase, Å, at the energy minimum)**

O=C(OCCCO)c1ccns1, C7H9NO3S:

21
O=C(OCCCO)c1ccns1 C7H9NO3S
C 1.18 0.47 -1.48
C -0.65 1.04 1.64
H 0.11 -0.50 2.92
S 2.80 0.77 -1.02
H 0.25 -0.10 -3.35
O -1.11 0.34 -0.94
C -0.83 -0.23 2.45
H -0.61 -1.70 0.88
C 1.15 0.14 -2.81
N 3.43 0.48 -2.51
O 0.40 0.89 0.66
H -0.31 1.86 2.27
H -1.55 -0.01 3.24
H -1.57 1.33 1.14
H -1.49 -2.26 2.29
C 0.02 0.55 -0.58
H -2.43 -0.62 0.24
C 2.46 0.16 -3.35
O -2.60 -1.14 1.04
C -1.35 -1.40 1.63
H 2.72 -0.06 -4.37

Frequencies (harmonic, cm-1): 37, 51, 93, 119, 150, 188, 203, 256, 346, 354, 413, 452, 496, 539, 566, 597, 683, 764, 774, 787, 818, 854, 856, 864, 936, 942, 1009, 1049, 1068, 1113, 1118, 1146, 1218, 1256, 1270, 1287, 1329, 1341, 1398, 1405, 1425, 1437, 1445, 1471, 1507, 1518, 1564, 1763, 3017, 3043, 3089, 3097, 3102, 3153, 3214, 3246, 3773
Zero-point energy: 101.5 kcal/mol
Entropy at 298.15 K (vibrations below 60 cm^-1 counted as 60): 443.8 J/(mol K)
Rotational constants (GHz): 1.957, 0.441, 0.396

O=C(OCCNC1(F)CCCC1)C1(CCc2ccncn2)CC1, C17H24FN3O2:

47
O=C(OCCNC1(F)CCCC1)C1(CCc2ccncn2)CC1 C17H24FN3O2
C -1.19 -1.78 2.81
C 0.43 -4.40 -0.81
C 0.87 -1.24 1.44
O -1.83 -2.63 -1.54
C 1.32 -2.26 0.38
F 1.73 2.88 -1.89
H 0.93 5.83 0.47
H -1.48 -4.33 0.29
H -2.79 -2.42 4.10
H 0.21 -0.50 0.99
H 1.41 3.17 0.62
H -0.29 3.69 0.58
C 0.66 3.70 0.03
H -2.10 -0.04 -1.74
C 0.15 5.45 -1.56
H 2.10 5.14 -0.65
C 0.18 -2.99 -0.28
H 1.75 -0.72 1.82
H -0.07 -4.66 -1.73
C 0.43 3.04 -1.31
N 0.93 -2.65 3.40
C -1.16 -0.20 -2.26
O -0.30 -0.99 -1.43
C -0.27 4.09 -2.15
C -0.44 1.10 -2.50
C -0.77 -2.22 -1.13
H 0.00 3.99 -3.20
H 0.29 1.18 -0.61
H 1.96 -3.00 0.87
N -0.99 -3.22 4.70
H 1.92 -1.75 -0.37
C 0.31 -3.27 4.41
H 1.43 -4.78 -0.68
H -1.81 -1.18 2.15
H -1.07 1.73 -3.13
H 0.00 -4.45 1.36
C -0.42 -4.20 0.40
C -1.73 -2.47 3.88
N -0.22 1.79 -1.23
H 0.67 6.07 -2.29
H -0.72 6.01 -1.23
C 1.06 5.13 -0.35
H 0.92 -3.87 5.06
H -1.35 -0.72 -3.19
C 0.18 -1.90 2.59
H -1.35 3.95 -2.07
H 0.50 0.92 -3.03

Frequencies (harmonic, cm-1): 9, 14, 20, 25, 34, 40, 53, 66, 88, 113, 135, 147, 170, 191, 208, 259, 268, 294, 300, 331, 348, 364, 368, 373, 436, 447, 455, 476, 494, 525, 570, 606, 612, 684, 699, 758, 772, 780, 784, 788, 790, 802, 818, 840, 840, 871, 884, 891, 914, 936, 950, 955, 973, 977, 983, 984, 993, 1010, 1012, 1021, 1042, 1056, 1065, 1071, 1078, 1099, 1100, 1122, 1138, 1152, 1186, 1198, 1204, 1206, 1209, 1215, 1230, 1247, 1254, 1260, 1268, 1278, 1294, 1302, 1317, 1319, 1340, 1344, 1354, 1366, 1382, 1396, 1401, 1406, 1422, 1433, 1461, 1480, 1485, 1488, 1493, 1500, 1501, 1508, 1510, 1512, 1519, 1522, 1602, 1631, 1779, 3023, 3050, 3056, 3058, 3064, 3070, 3072, 3076, 3092, 3098, 3106, 3111, 3113, 3125, 3128, 3134, 3148, 3152, 3176, 3186, 3202, 3242, 3254, 3526
Zero-point energy: 251.0 kcal/mol
Entropy at 298.15 K (vibrations below 60 cm^-1 counted as 60): 656.2 J/(mol K)
Rotational constants (GHz): 0.394, 0.129, 0.109

O=C(OCCO)[C@@H]1C[C@@H](OCc2nnsn2)C[C@@H]2C[C@@H](F)C[C@@]21F, C14H19F2N3O4S:

43
O=C(OCCO)[C@@H]1C[C@@H](OCc2nnsn2)C[C@@H]2C[C@@H](F)C[C@@]21F C14H19F2N3O4S
C -2.68 -0.92 -3.76
C 0.59 -1.01 1.84
H 2.62 0.71 0.92
H -2.93 -1.80 -3.15
O -1.56 -1.17 -4.58
C -2.50 0.27 -2.85
C -1.17 0.88 -1.01
C -0.03 0.45 -0.12
H -3.40 0.47 -2.28
O -1.82 1.89 -0.90
H 2.30 -3.52 0.67
C 1.26 0.18 2.50
C 1.81 1.17 1.47
H 0.52 3.19 3.32
F 1.35 2.29 -0.55
C -0.08 2.66 1.28
H 0.52 0.67 3.14
H -2.22 1.16 -3.42
N -0.46 -3.99 -0.61
H -1.30 -0.06 1.56
F 1.10 4.61 2.06
H 0.70 -0.08 -0.75
C -0.54 -0.54 0.93
H -3.52 -0.72 -4.42
H 0.78 -3.54 1.58
H 0.18 -1.68 2.60
H -0.94 2.21 1.78
C 0.71 1.62 0.50
C 2.22 2.49 2.13
C 1.33 -3.03 0.79
O -1.42 -0.06 -1.95
C 0.90 3.26 2.30
O 1.62 -1.69 1.13
N 0.93 -2.47 -1.61
S -0.96 -3.87 -2.14
N 0.17 -2.75 -2.61
H -0.46 3.43 0.62
H -0.82 -1.42 -4.02
H 2.07 -0.16 3.14
H 2.84 3.07 1.45
H -1.03 -1.38 0.44
H 2.76 2.36 3.06
C 0.57 -3.17 -0.49

Frequencies (harmonic, cm-1): 18, 21, 44, 48, 54, 73, 86, 91, 101, 109, 133, 170, 188, 214, 222, 236, 254, 272, 305, 321, 326, 345, 360, 395, 415, 437, 450, 477, 498, 506, 511, 548, 558, 611, 632, 664, 672, 706, 728, 770, 774, 806, 828, 839, 854, 865, 874, 880, 906, 916, 933, 945, 985, 994, 1005, 1018, 1026, 1036, 1053, 1057, 1088, 1106, 1118, 1120, 1132, 1142, 1150, 1158, 1178, 1190, 1210, 1218, 1246, 1250, 1254, 1267, 1283, 1287, 1304, 1310, 1323, 1337, 1349, 1358, 1368, 1380, 1384, 1388, 1393, 1395, 1409, 1411, 1414, 1431, 1444, 1460, 1481, 1486, 1494, 1499, 1501, 1502, 1504, 1797, 3001, 3006, 3036, 3038, 3044, 3066, 3069, 3072, 3077, 3088, 3092, 3096, 3099, 3102, 3102, 3127, 3127, 3159, 3773
Zero-point energy: 214.2 kcal/mol
Entropy at 298.15 K (vibrations below 60 cm^-1 counted as 60): 650.7 J/(mol K)
Rotational constants (GHz): 0.364, 0.160, 0.123

O=C(OCCO)[C@@H]1C[C@@H](OCc2nnsn2)C[C@@H]2C[C@H](F)C[C@@]21F, C14H19F2N3O4S:

43
O=C(OCCO)[C@@H]1C[C@@H](OCc2nnsn2)C[C@@H]2C[C@H](F)C[C@@]21F C14H19F2N3O4S
N 2.74 3.00 1.97
H -1.06 -2.11 3.34
C -2.60 -0.70 -2.23
H -1.21 1.83 0.51
N 3.04 2.34 3.04
F -0.12 -1.89 -0.89
C -0.61 -0.56 -0.82
O 0.42 -1.53 2.02
O -1.39 -0.19 2.23
H -0.59 -3.27 0.54
H 3.49 2.85 -1.09
H 0.37 2.07 1.20
F -3.42 0.40 -2.47
C 0.09 0.11 0.36
C 2.88 2.23 0.85
S 3.48 0.81 2.62
C 0.29 2.23 -0.97
C -0.30 0.08 -2.17
O -1.01 -3.79 1.23
C -1.33 -0.59 -3.08
C -0.08 -2.44 3.01
H -1.54 1.85 -1.98
C -0.39 -0.52 1.65
C -0.49 1.60 -2.11
H 0.86 -4.12 2.06
H 0.11 3.31 -0.94
H -0.99 -1.59 -3.35
H -0.16 2.04 -3.06
C 2.57 2.80 -0.51
H -2.43 -1.56 -0.21
H -3.19 -1.58 -2.47
H -1.53 -0.03 -4.00
H 0.72 -0.15 -2.45
H -0.54 -4.53 3.05
N 3.30 0.99 1.02
H 0.62 -2.44 3.84
C -0.15 1.61 0.36
C -2.13 -0.67 -0.77
C -0.15 -3.80 2.35
O 1.67 2.01 -1.25
H 2.18 3.81 -0.37
H 1.15 -0.11 0.24
H -2.57 0.19 -0.28

Frequencies (harmonic, cm-1): 8, 25, 37, 42, 48, 66, 73, 78, 91, 111, 138, 170, 197, 234, 238, 255, 269, 273, 292, 329, 341, 362, 367, 396, 415, 419, 458, 473, 505, 516, 535, 548, 563, 603, 621, 666, 695, 748, 757, 762, 782, 798, 808, 845, 847, 865, 872, 879, 898, 910, 923, 941, 979, 990, 994, 1006, 1013, 1031, 1038, 1054, 1064, 1098, 1105, 1124, 1134, 1139, 1146, 1156, 1172, 1193, 1200, 1209, 1250, 1250, 1252, 1272, 1278, 1284, 1293, 1308, 1329, 1341, 1348, 1356, 1372, 1376, 1381, 1390, 1393, 1400, 1406, 1412, 1421, 1426, 1428, 1465, 1481, 1482, 1488, 1494, 1503, 1505, 1506, 1793, 3008, 3030, 3038, 3057, 3063, 3070, 3077, 3084, 3091, 3095, 3104, 3105, 3108, 3109, 3110, 3125, 3138, 3151, 3790
Zero-point energy: 214.4 kcal/mol
Entropy at 298.15 K (vibrations below 60 cm^-1 counted as 60): 650.9 J/(mol K)
Rotational constants (GHz): 0.288, 0.194, 0.133